Distorted molecules, computed forces (kJ/mol/Å, ±0.9) and positions (Å). Atoms in the order of the SMILES, hydrogens last

**O=C[C@@H]1C=CCC[C@@H]1C1CC1**

Energy above the relaxed shape: 199.4 kJ/mol

{"atoms": ["O", "C", "C", "C", "C", "C", "C", "C", "C", "C", "C", "H", "H", "H", "H", "H", "H", "H", "H", "H", "H", "H", "H", "H", "H"],
 "forces": [[-111.7, 28.4, 51.2], [-50.8, 0.5, -182.8], [269.6, -36.3, -227.8], [-144.8, 187.6, 40.2], [-49.2, -114.8, 35.3], [269.4, 277.7, -92.5], [577.0, -506.9, 638.2], [116.6, 180.7, -43.7], [-117.4, 216.6, 371.3], [133.6, 157.4, -187.0], [70.7, -421.6, -444.4], [29.3, -38.7, 50.8], [-133.9, 3.2, 232.9], [0.2, -39.8, -29.0], [-6.1, 8.3, -45.8], [-142.8, -114.3, 25.3], [-15.7, -85.9, 5.9], [-118.0, 18.7, 61.9], [-532.4, 325.6, -521.0], [12.2, -94.7, -9.8], [192.5, -318.0, -126.4], [-139.7, 46.8, 75.4], [22.6, -19.1, -9.6], [-78.8, 16.1, 52.0], [-52.6, 322.3, 279.4]],
 "positions": [[2.965, 0.227, 1.496], [1.845, 0.696, 1.568], [0.486, -0.101, 1.446], [0.804, -1.588, 1.246], [-0.075, -2.298, 0.541], [-1.376, -1.824, -0.126], [-1.717, -0.323, 0.201], [-0.45, 0.461, 0.339], [0.257, 0.579, -1.012], [-0.365, 1.362, -2.017], [0.934, 1.89, -1.297], [1.673, 1.805, 1.522], [0.063, 0.129, 2.354], [1.657, -1.949, 1.799], [0.084, -3.376, 0.566], [-2.154, -2.478, 0.074], [-1.18, -1.735, -1.206], [-2.055, -0.352, 1.213], [-2.31, 0.053, -0.407], [-0.713, 1.527, 0.62], [0.753, -0.247, -1.248], [-1.19, 1.987, -1.892], [-0.256, 1.109, -3.058], [1.863, 1.812, -1.903], [0.908, 2.647, -0.671]]}

**C=CCC/C(=N/C)c1ccc(C(F)(F)F)cc1**

Energy above the relaxed shape: 155.3 kJ/mol

{"atoms": ["C", "C", "C", "C", "C", "N", "C", "C", "C", "C", "C", "C", "F", "F", "F", "C", "C", "H", "H", "H", "H", "H", "H", "H", "H", "H", "H", "H", "H", "H", "H"],
 "forces": [[175.4, -80.8, 259.1], [-8.0, 168.8, 281.7], [64.7, -36.6, 39.3], [110.8, 0.4, 118.0], [-73.6, 151.5, -181.0], [115.6, 107.9, 40.3], [19.0, -19.3, 377.4], [154.3, 11.2, 94.2], [57.5, -97.3, 116.7], [-175.3, 233.5, -185.4], [47.4, -79.1, 106.3], [95.5, -268.2, -384.2], [69.6, -15.5, 18.8], [-254.9, 255.5, 258.2], [55.2, -0.6, 33.9], [294.6, -299.6, 52.1], [-481.6, 103.8, -307.6], [-116.8, 4.1, -199.3], [0.8, 14.4, -21.0], [-108.8, -77.3, -303.5], [-64.1, -33.5, 6.7], [6.5, 26.6, -12.6], [6.1, -39.0, -97.6], [-68.5, -30.7, -6.6], [-9.8, -11.4, -11.7], [-171.5, -78.0, -134.3], [70.3, -35.2, -181.2], [-17.2, 64.9, 7.0], [70.7, -54.8, 63.6], [-72.0, 238.2, 85.6], [208.4, -123.4, 66.9]],
 "positions": [[-3.376, 0.349, -0.005], [-3.003, -0.752, -0.683], [-2.084, -1.789, -0.192], [-0.985, -2.029, -1.215], [-0.178, -0.81, -1.464], [-0.239, -0.32, -2.66], [0.556, 0.929, -3.019], [0.519, -0.21, -0.313], [1.537, -0.935, 0.299], [2.209, -0.475, 1.472], [1.897, 0.848, 1.899], [2.636, 1.441, 3.127], [3.675, 2.169, 2.689], [1.908, 2.211, 3.781], [3.064, 0.455, 3.913], [0.872, 1.619, 1.301], [0.302, 1.069, 0.222], [-2.888, 0.479, 1.057], [-4.11, 1.06, -0.331], [-3.418, -0.812, -1.599], [-2.556, -2.751, -0.085], [-1.699, -1.561, 0.805], [-1.477, -2.333, -2.105], [-0.232, -2.757, -0.867], [-0.119, 1.779, -3.093], [1.401, 1.244, -2.239], [1.035, 0.756, -3.919], [1.789, -1.953, -0.048], [2.991, -1.037, 1.89], [0.678, 2.558, 1.63], [-0.626, 1.667, -0.226]]}